Enthalpies of homolysis, computed (isolated molecules, 298.15 K, from a machine-learned potential, ±2 kJ/mol)

CC(=O)NC(C=O)CC#N

bond: radicals formed; enthalpy of homolysis (kJ/mol)
C-C: [CH2]C(C=O)NC(C)=O + [C]#N; 505
N-H: CC(=O)[N]C(C=O)CC#N + hydrogen atom, [H]; 457
C-N: acetyl radical, C[C]=O + N#CCC([NH])C=O; 412
C-H: [CH2]C(=O)NC(C=O)CC#N + hydrogen atom, [H]; 412
C-H: CC(=O)NC([CH]C#N)C=O + hydrogen atom, [H]; 400
C-H: CC(=O)NC([C]=O)CC#N + hydrogen atom, [H]; 384
C-C: methyl radical, [CH3] + N#CCC(C=O)N[C]=O; 378
C-N: CC([NH])=O + N#CC[CH]C=O; 372
C-H: CC(=O)N[C](C=O)CC#N + hydrogen atom, [H]; 339
C-C: CC(=O)N[CH]CC#N + formyl radical, [CH]=O; 324
C-C: CC(=O)N[CH]C=O + [CH2]C#N; 260

CC(=O)OCC(O)CCO

O-H: CC(=O)OCC([O])CCO + hydrogen atom, [H]; 455
O-H: CC(=O)OCC(O)CC[O] + hydrogen atom, [H]; 448
C-H: CC(=O)OCC(O)[CH]CO + hydrogen atom, [H]; 424
C-O: acetyl radical, C[C]=O + [O]CC(O)CCO; 418
C-H: CC(=O)O[CH]C(O)CCO + hydrogen atom, [H]; 418
C-H: [CH2]C(=O)OCC(O)CCO + hydrogen atom, [H]; 414
C-O: CC(=O)OC[CH]CCO + hydroxyl radical, [OH]; 407
C-O: [CH2]CC(O)COC(C)=O + hydroxyl radical, [OH]; 403
C-C: methyl radical, [CH3] + O=[C]OCC(O)CCO; 398
C-H: CC(=O)OCC(O)C[CH]O + hydrogen atom, [H]; 389
C-H: CC(=O)OC[C](O)CCO + hydrogen atom, [H]; 384
C-O: CC([O])=O + [CH2]C(O)CCO; 381
C-C: [CH2]C(O)COC(C)=O + [CH2]O; 375
C-C: [CH2]OC(C)=O + O[CH]CCO; 361
C-C: CC(=O)OC[CH]O + [CH2]CO; 356

NCC=CS

C-H: NC[C]=CS + hydrogen atom, [H]; 454
C-H: NCC=[C]S + hydrogen atom, [H]; 440
N-H: [NH]CC=CS + hydrogen atom, [H]; 421
C-C: [CH2]N + [CH]=CS; 393
C-S: [CH]=CCN + sulfanyl radical, [SH]; 364
S-H: NCC=C[S] + hydrogen atom, [H]; 335
C-H: N[CH]C=CS + hydrogen atom, [H]; 321
C-N: amino radical, [NH2] + [CH2]C=CS; 287

COC1CSC1OC

C-H: [CH2]OC1SCC1OC + hydrogen atom, [H]; 408
C-H: [CH2]OC1CSC1OC + hydrogen atom, [H]; 405
C-H: CO[C]1CSC1OC + hydrogen atom, [H]; 400
C-H: COC1[CH]SC1OC + hydrogen atom, [H]; 398
C-H: CO[C]1SCC1OC + hydrogen atom, [H]; 389
C-O: methoxy radical, C[O] + COC1[CH]CS1; 373
C-O: COC1[CH]SC1 + methoxy radical, C[O]; 352
C-O: methyl radical, [CH3] + COC1SCC1[O]; 349
C-O: COC1CSC1[O] + methyl radical, [CH3]; 332

N#CN1CCN(C(N)=O)CC1

C-N: [C]#N + NC(=O)N1CC[N]CC1; 458
N-H: N#CN1CCN(C([NH])=O)CC1 + hydrogen atom, [H]; 448
C-H: N#CN1[CH]CN(C(N)=O)CC1 + hydrogen atom, [H]; 400
C-N: N#CN1CCN([C]=O)CC1 + amino radical, [NH2]; 399
C-H: N#CN1C[CH]N(C(N)=O)CC1 + hydrogen atom, [H]; 390
C-N: N#CN1CC[N]CC1 + N[C]=O; 371

CC(=O)CC(C)(N)O

O-H: CC(=O)CC(C)(N)[O] + hydrogen atom, [H]; 448
C-H: [CH2]C(N)(O)CC(C)=O + hydrogen atom, [H]; 433
N-H: CC(=O)CC(C)([NH])O + hydrogen atom, [H]; 430
C-H: [CH2]C(=O)CC(C)(N)O + hydrogen atom, [H]; 404
C-O: C[C](N)CC(C)=O + hydroxyl radical, [OH]; 403
C-H: CC(=O)[CH]C(C)(N)O + hydrogen atom, [H]; 396
C-N: C[C](O)CC(C)=O + amino radical, [NH2]; 368
C-C: acetyl radical, C[C]=O + [CH2]C(C)(N)O; 366
C-C: CC(=O)C[C](N)O + methyl radical, [CH3]; 364
C-C: methyl radical, [CH3] + CC(N)(O)C[C]=O; 360
C-C: [CH2]C(C)=O + C[C](N)O; 349

CC(C)(C)c1coc(CN)n1

C-H: CC(C)(C)c1[c]oc(CN)n1 + hydrogen atom, [H]; 505
C-C: tert-butyl radical, C[C](C)C + NCc1n[c]co1; 455
C-C: CC(C)(C)c1co[c]n1 + [CH2]N; 438
C-H: [CH2]C(C)(C)c1coc(CN)n1 + hydrogen atom, [H]; 430
N-H: CC(C)(C)c1coc(C[NH])n1 + hydrogen atom, [H]; 422
C-H: CC(C)(C)c1coc([CH]N)n1 + hydrogen atom, [H]; 332
C-C: methyl radical, [CH3] + C[C](C)c1coc(CN)n1; 327
C-N: [CH2]c1nc(C(C)(C)C)co1 + amino radical, [NH2]; 307